Bond dissociation enthalpies (computed, isolated molecules, 298.15 K, some bonds left out, ±0.5 kcal/mol)

**COC(=O)CC(CC=O)C(F)F**

bond: radicals formed | bond dissociation enthalpy (kcal/mol)
C-C: COC(=O)C[CH]C(F)F + [CH2]C=O | 84.1
C-C: [CH2]C(CC(=O)OC)C(F)F + [CH]=O | 84.6
C-C: [CH2]C(=O)OC + O=CC[CH]C(F)F | 87.1
C-O: [CH3] + [O]C(=O)CC(CC=O)C(F)F | 88.9
C-H: COC(=O)CC(C[C]=O)C(F)F + [H] | 90.1
C-H: COC(=O)CC([CH]C=O)C(F)F + [H] | 92.0
C-C: CO[C]=O + [CH2]C(CC=O)C(F)F | 94.7
C-C: COC(=O)C[CH]CC=O + F[CH]F | 95.3
C-H: COC(=O)[CH]C(CC=O)C(F)F + [H] | 95.4
C-H: COC(=O)C[C](CC=O)C(F)F + [H] | 99.7
C-O: C[O] + O=[C]CC(CC=O)C(F)F | 101.2
C-H: COC(=O)CC(CC=O)[C](F)F + [H] | 103.0
C-F: COC(=O)CC([CH]F)CC=O + [F] | 122.3

**COC(=O)CC(CC=O)OC**

C-C: CO[CH]CC(=O)OC + [CH2]C=O | 79.0
C-C: [CH2]C(=O)OC + CO[CH]CC=O | 81.5
C-C: [CH2]C(CC(=O)OC)OC + [CH]=O | 83.2
C-O: COC(=O)CC([O])CC=O + [CH3] | 83.7
C-O: COC(=O)C[CH]CC=O + C[O] | 85.7
C-O: [CH3] + COC(CC=O)CC([O])=O | 87.5
C-H: COC(=O)CC(C[C]=O)OC + [H] | 88.9
C-H: COC(=O)CC([CH]C=O)OC + [H] | 92.0
C-C: CO[C]=O + [CH2]C(CC=O)OC | 93.6
C-H: [CH2]OC(CC=O)CC(=O)OC + [H] | 95.4
C-H: CO[C](CC=O)CC(=O)OC + [H] | 95.7
C-H: COC(=O)[CH]C(CC=O)OC + [H] | 95.8
C-H: [CH2]OC(=O)CC(CC=O)OC + [H] | 99.6
C-O: C[O] + COC(C[C]=O)CC=O | 101.1

**COC(=O)CC(CC=O)c1cccs1**

C-C: COC(=O)C[CH]c1cccs1 + [CH2]C=O | 67.2
C-C: [CH2]C(=O)OC + O=CC[CH]c1cccs1 | 70.3
C-C: [CH2]C(CC(=O)OC)c1cccs1 + [CH]=O | 83.4
C-H: COC(=O)C[C](CC=O)c1cccs1 + [H] | 83.9
C-O: [CH3] + [O]C(=O)CC(CC=O)c1cccs1 | 87.8
C-H: COC(=O)CC(C[C]=O)c1cccs1 + [H] | 89.2
C-H: COC(=O)CC([CH]C=O)c1cccs1 + [H] | 91.2
C-C: CO[C]=O + [CH2]C(CC=O)c1cccs1 | 94.0
C-H: COC(=O)[CH]C(CC=O)c1cccs1 + [H] | 95.1
C-H: [CH2]OC(=O)CC(CC=O)c1cccs1 + [H] | 100.3
C-O: C[O] + O=[C]CC(CC=O)c1cccs1 | 100.9
C-C: COC(=O)C[CH]CC=O + [c]1cccs1 | 106.8
C-H: COC(=O)CC(CC=O)c1c[c]cs1 + [H] | 115.3
C-H: COC(=O)CC(CC=O)c1[c]ccs1 + [H] | 115.3
C-H: COC(=O)CC(CC=O)c1cc[c]s1 + [H] | 117.4

**COC(C)CC=O**

C-C: C[CH]OC + [CH2]C=O | 78.4
C-O: [CH3] + CC([O])CC=O | 83.7
C-C: [CH2]C(C)OC + [CH]=O | 84.5
C-O: C[O] + C[CH]CC=O | 85.8
C-C: CO[CH]CC=O + [CH3] | 85.8
C-H: COC(C)C[C]=O + [H] | 89.3
C-H: COC(C)[CH]C=O + [H] | 91.4
C-H: CO[C](C)CC=O + [H] | 94.7
C-H: [CH2]OC(C)CC=O + [H] | 95.4
C-H: [CH2]C(CC=O)OC + [H] | 101.9

**COC(CC=O)CCCO**

C-C: CO[CH]CCCO + [CH2]C=O | 77.4
C-C: [CH2]C(CCCO)OC + [CH]=O | 82.2
C-O: [CH3] + [O]C(CC=O)CCCO | 83.3
C-O: C[O] + O=CC[CH]CCCO | 83.3
C-C: CO[CH]CC=O + [CH2]CCO | 85.5
C-C: [CH2]CC(CC=O)OC + [CH2]O | 86.2
C-H: COC(C[C]=O)CCCO + [H] | 88.4
C-C: [CH2]C(CC=O)OC + [CH2]CO | 89.8
C-H: COC([CH]C=O)CCCO + [H] | 90.3
C-H: CO[C](CC=O)CCCO + [H] | 94.4
C-O: [CH2]CCC(CC=O)OC + [OH] | 94.6
C-H: COC(CC=O)CC[CH]O + [H] | 94.8
C-H: [CH2]OC(CC=O)CCCO + [H] | 95.0
C-H: COC([CH]CCO)CC=O + [H] | 97.7
C-H: COC(C[CH]CO)CC=O + [H] | 98.0
O-H: COC(CC=O)CCC[O] + [H] | 105.5

**COC(CC=O)CCO**

C-C: CO[CH]CCO + [CH2]C=O | 77.5
C-C: [CH2]C(CCO)OC + [CH]=O | 81.8
C-O: [CH3] + [O]C(CC=O)CCO | 82.1
C-O: C[O] + O=CC[CH]CCO | 83.7
C-C: CO[CH]CC=O + [CH2]CO | 85.6
C-C: [CH2]C(CC=O)OC + [CH2]O | 86.9
C-H: COC(C[C]=O)CCO + [H] | 88.4
C-H: COC([CH]C=O)CCO + [H] | 91.7
C-H: COC(C[CH]O)CC=O + [H] | 93.4
C-H: CO[C](CC=O)CCO + [H] | 93.7
C-O: [CH2]CC(CC=O)OC + [OH] | 94.0
C-H: [CH2]OC(CC=O)CCO + [H] | 94.3
C-H: COC([CH]CO)CC=O + [H] | 99.1
O-H: COC(CC=O)CC[O] + [H] | 105.1

**COC(CC=O)COC(C)=O**

C-C: CO[CH]COC(C)=O + [CH2]C=O | 78.6
C-O: [CH3] + CC(=O)OCC([O])CC=O | 84.6
C-C: [CH2]C(COC(C)=O)OC + [CH]=O | 84.6
C-C: CO[CH]CC=O + [CH2]OC(C)=O | 85.6
C-O: C[O] + CC(=O)OC[CH]CC=O | 86.3
C-O: [CH2]C(CC=O)OC + CC([O])=O | 89.6
C-H: COC(C[C]=O)COC(C)=O + [H] | 89.7
C-H: COC([CH]C=O)COC(C)=O + [H] | 92.4
C-C: COC(CC=O)CO[C]=O + [CH3] | 94.5
C-H: CO[C](CC=O)COC(C)=O + [H] | 95.3
C-H: [CH2]OC(CC=O)COC(C)=O + [H] | 96.8
C-H: [CH2]C(=O)OCC(CC=O)OC + [H] | 99.2
C-H: COC([CH]OC(C)=O)CC=O + [H] | 99.6
C-O: COC(C[O])CC=O + C[C]=O | 100.6

**COC(CC=O)CP(C)C**

C-P: [CH2]C(CC=O)OC + C[P]C | 73.1
C-P: COC(CC=O)C[P]C + [CH3] | 74.3
C-C: CO[CH]CP(C)C + [CH2]C=O | 77.4
C-C: CO[CH]CC=O + [CH2]P(C)C | 80.1
C-C: [CH2]C(CP(C)C)OC + [CH]=O | 83.3
C-O: [CH3] + CP(C)CC([O])CC=O | 83.3
C-O: C[O] + CP(C)C[CH]CC=O | 84.7
C-H: COC(C[C]=O)CP(C)C + [H] | 89.1
C-H: COC([CH]C=O)CP(C)C + [H] | 91.0
C-H: CO[C](CC=O)CP(C)C + [H] | 94.0
C-H: [CH2]OC(CC=O)CP(C)C + [H] | 95.5
C-H: COC([CH]P(C)C)CC=O + [H] | 95.6
C-H: [CH2]P(C)CC(CC=O)OC + [H] | 98.6